Tautomers (calculated, isolated molecules, 298.15 K, machine-learned potential, ±0.3 kcal/mol)

tautomer A: tautomer B | ΔH (A to B) (kcal/mol) | ΔG (A to B) (kcal/mol) | B at equilibrium (%)
- CCNC(=N)S: CCNC(N)=S | -11.2 | -10.9 | >99
- CCN=C(N)S: CCNC(N)=S | -11.4 | -11.1 | >99